Conformers (calculated, isolated molecules, atoms numbered as in the SMILES, hydrogens last, ±0.4 kJ/mol)

C#CC/C=C/C=C\CC=C

{"conformer": "1", "shape": "C2-C3-C4-C5 -1°; C4-C5-C6-C7 180°; C6-C7-C8-C9 113°; C7-C8-C9-C10 114°", "delta_e_kj_per_mol": 0.00}
{"conformer": "2", "shape": "C2-C3-C4-C5 -1°; C4-C5-C6-C7 178°; C6-C7-C8-C9 110°; C7-C8-C9-C10 -11°", "delta_e_kj_per_mol": 0.33}
{"conformer": "3", "shape": "C2-C3-C4-C5 -123°; C4-C5-C6-C7 -179°; C6-C7-C8-C9 113°; C7-C8-C9-C10 116°", "delta_e_kj_per_mol": 3.24}
{"conformer": "4", "shape": "C2-C3-C4-C5 122°; C4-C5-C6-C7 179°; C6-C7-C8-C9 114°; C7-C8-C9-C10 116°", "delta_e_kj_per_mol": 3.33}
{"conformer": "5", "shape": "C2-C3-C4-C5 119°; C4-C5-C6-C7 177°; C6-C7-C8-C9 110°; C7-C8-C9-C10 -10°", "delta_e_kj_per_mol": 3.41}

C#CC/C=C\C=C/CC=C

{"conformer": "1", "shape": "C2-C3-C4-C5 -125°; C4-C5-C6-C7 -177°; C6-C7-C8-C9 -99°; C7-C8-C9-C10 11°", "delta_e_kj_per_mol": 0.00}
{"conformer": "2", "shape": "C2-C3-C4-C5 -123°; C4-C5-C6-C7 -179°; C6-C7-C8-C9 116°; C7-C8-C9-C10 117°", "delta_e_kj_per_mol": 0.19}
{"conformer": "3", "shape": "C2-C3-C4-C5 -122°; C4-C5-C6-C7 179°; C6-C7-C8-C9 107°; C7-C8-C9-C10 -11°", "delta_e_kj_per_mol": 0.28}
{"conformer": "4", "shape": "C2-C3-C4-C5 116°; C4-C5-C6-C7 177°; C6-C7-C8-C9 111°; C7-C8-C9-C10 116°", "delta_e_kj_per_mol": 0.31}
{"conformer": "5", "shape": "C2-C3-C4-C5 119°; C4-C5-C6-C7 178°; C6-C7-C8-C9 109°; C7-C8-C9-C10 -124°", "delta_e_kj_per_mol": 2.21}

C#CC/C=C\C=C\CC=C

{"conformer": "1", "shape": "C2-C3-C4-C5 -118°; C4-C5-C6-C7 -179°; C6-C7-C8-C9 116°; C7-C8-C9-C10 118°", "delta_e_kj_per_mol": 0.00}
{"conformer": "2", "shape": "C2-C3-C4-C5 121°; C4-C5-C6-C7 -180°; C6-C7-C8-C9 118°; C7-C8-C9-C10 118°", "delta_e_kj_per_mol": 0.00}
{"conformer": "3", "shape": "C2-C3-C4-C5 118°; C4-C5-C6-C7 -179°; C6-C7-C8-C9 -10°; C7-C8-C9-C10 117°", "delta_e_kj_per_mol": 0.28}
{"conformer": "4", "shape": "C2-C3-C4-C5 120°; C4-C5-C6-C7 180°; C6-C7-C8-C9 11°; C7-C8-C9-C10 -116°", "delta_e_kj_per_mol": 0.49}
{"conformer": "5", "shape": "C2-C3-C4-C5 -119°; C4-C5-C6-C7 -180°; C6-C7-C8-C9 -117°; C7-C8-C9-C10 11°", "delta_e_kj_per_mol": 0.56}

C=C/C(=C/C1CCNCC1)[C@@H]1O[C@H](C#N)CC[C@@H]1C(F)(F)F

{"conformer": "1", "shape": "C1-C2-C3-C4 -179°; C3-C4-C5-C6 138°; C2-C3-C11-O12 -154°; C17-C18-C19-F20 172°; C4 on C5 axial; C3 on C11 equatorial; C14 on C13 equatorial; C19 on C18 axial", "delta_e_kj_per_mol": 0.00}
{"conformer": "2", "shape": "C1-C2-C3-C4 -38°; C3-C4-C5-C6 126°; C2-C3-C11-O12 27°; C17-C18-C19-F20 47°; C4 on C5 equatorial; C3 on C11 equatorial; C14 on C13 equatorial; C19 on C18 axial", "delta_e_kj_per_mol": 0.22}
{"conformer": "3", "shape": "C1-C2-C3-C4 -177°; C3-C4-C5-C6 127°; C2-C3-C11-O12 29°; C17-C18-C19-F20 -67°; C4 on C5 equatorial; C3 on C11 equatorial; C14 on C13 equatorial; C19 on C18 axial", "delta_e_kj_per_mol": 1.92}
{"conformer": "4", "shape": "C1-C2-C3-C4 37°; C3-C4-C5-C6 128°; C2-C3-C11-O12 25°; C17-C18-C19-F20 51°; C4 on C5 axial; C3 on C11 equatorial; C14 on C13 equatorial; C19 on C18 axial", "delta_e_kj_per_mol": 8.40}
{"conformer": "5", "shape": "C1-C2-C3-C4 -46°; C3-C4-C5-C6 87°; C2-C3-C11-O12 -178°; C17-C18-C19-F20 172°; C4 on C5 equatorial; C3 on C11 equatorial; C14 on C13 equatorial; C19 on C18 axial", "delta_e_kj_per_mol": 9.55}

C=C/C(=C\C1CCNCC1)[C@@H]1O[C@@H](C#N)CC[C@@H]1C(F)(F)F

{"conformer": "1", "shape": "C1-C2-C3-C4 49°; C3-C4-C5-C6 -110°; C2-C3-C11-O12 -165°; C17-C18-C19-F20 -73°; C4 on C5 equatorial; C3 on C11 equatorial; C14 on C13 axial; C19 on C18 axial", "delta_e_kj_per_mol": 0.00}
{"conformer": "2", "shape": "C1-C2-C3-C4 43°; C3-C4-C5-C6 123°; C2-C3-C11-O12 31°; C17-C18-C19-F20 169°; C4 on C5 equatorial; C3 on C11 equatorial; C14 on C13 axial; C19 on C18 axial", "delta_e_kj_per_mol": 6.56}
{"conformer": "3", "shape": "C1-C2-C3-C4 -170°; C3-C4-C5-C6 -67°; C2-C3-C11-O12 -163°; C17-C18-C19-F20 -74°; C4 on C5 equatorial; C3 on C11 equatorial; C14 on C13 axial; C19 on C18 axial", "delta_e_kj_per_mol": 7.53}
{"conformer": "4", "shape": "C1-C2-C3-C4 -173°; C3-C4-C5-C6 -112°; C2-C3-C11-O12 -163°; C17-C18-C19-F20 49°", "delta_e_kj_per_mol": 14.55}

C=C/C(=C\C1CCNCC1)[C@@H]1O[C@H](C#N)CC[C@@H]1C(F)(F)F

{"conformer": "1", "shape": "C1-C2-C3-C4 48°; C3-C4-C5-C6 131°; C2-C3-C11-O12 -164°; C17-C18-C19-F20 164°; C4 on C5 equatorial; C3 on C11 equatorial; C14 on C13 equatorial; C19 on C18 axial", "delta_e_kj_per_mol": 0.00}
{"conformer": "2", "shape": "C1-C2-C3-C4 -53°; C3-C4-C5-C6 115°; C2-C3-C11-O12 -170°; C17-C18-C19-F20 47°; C4 on C5 equatorial; C3 on C11 equatorial; C14 on C13 equatorial; C19 on C18 axial", "delta_e_kj_per_mol": 3.56}
{"conformer": "3", "shape": "C1-C2-C3-C4 -168°; C3-C4-C5-C6 -9°; C2-C3-C11-O12 -164°; C17-C18-C19-F20 164°; C4 on C5 equatorial; C3 on C11 equatorial; C14 on C13 equatorial; C19 on C18 axial", "delta_e_kj_per_mol": 12.49}
{"conformer": "4", "shape": "C1-C2-C3-C4 -175°; C3-C4-C5-C6 -115°; C2-C3-C11-O12 -161°; C17-C18-C19-F20 50°", "delta_e_kj_per_mol": 13.09}
{"conformer": "5", "shape": "C1-C2-C3-C4 77°; C3-C4-C5-C6 -4°; C2-C3-C11-O12 -160°; C17-C18-C19-F20 164°; C4 on C5 equatorial; C3 on C11 equatorial; C14 on C13 equatorial; C19 on C18 axial", "delta_e_kj_per_mol": 21.08}